## Tautomeric equilibria, computed (isolated molecules, 298.15 K, ±3 kJ/mol)

| tautomer A | tautomer B | ΔH (A to B) (kJ/mol) | ΔG (A to B) (kJ/mol) | B at equilibrium (%) |
| --- | --- | --- | --- | --- |
| CSc1cccc(N=C(O)CN=C(C)O)c1 | CSc1cccc(NC(=O)CNC(C)=O)c1 | -108 | -111 | >99 |
| CSc1cccc(NC(O)=CNC(C)=O)c1 | CSc1cccc(NC(=O)CNC(C)=O)c1 | -90 | -91 | >99 |
| C=C(O)NC=C(O)Nc1cccc(SC)c1 | CSc1cccc(NC(=O)CNC(C)=O)c1 | -214 | -215 | >99 |
| C=C(O)NCC(O)=Nc1cccc(SC)c1 | CSc1cccc(NC(=O)CNC(C)=O)c1 | -166 | -169 | >99 |
| COc1cccc(CCC(=N)O)c1 | COc1cccc(CCC(N)=O)c1 | -51 | -53 | >99 |
| COc1cccc(CC=C(N)O)c1 | COc1cccc(CCC(N)=O)c1 | -102 | -102 | >99 |
| NCC=CCC(O)=Cc1ccccc1 | NCCC=CC(=O)Cc1ccccc1 | -26 | -31 | >99 |
| NCC=CC=C(O)Cc1ccccc1 | NCCC=CC(=O)Cc1ccccc1 | -35 | -34 | >99 |
| NCC=CCC(=O)Cc1ccccc1 | NCCC=CC(=O)Cc1ccccc1 | -15 | -14 | >99 |
| NCCC=CC(O)=Cc1ccccc1 | NCCC=CC(=O)Cc1ccccc1 | -26 | -26 | >99 |